Computed conformers of CCc1ccc2cc(C3CC3)oc2c1 (isolated molecules, atoms numbered as in the SMILES, hydrogens last, ±0.1 kcal/mol)

conformer,shape,energy above the lowest (kcal/mol)
1,C1-C2-C3-C4 83°; C7-C8-C9-C10 145°,0.00
2,C1-C2-C3-C4 -94°; C7-C8-C9-C10 145°,0.04
3,C1-C2-C3-C4 83°; C7-C8-C9-C10 -86°,0.78
4,C1-C2-C3-C4 88°; C7-C8-C9-C10 35°,1.54